Reaction enthalpies from bond strengths (computed, isolated molecules, 298.15 K, bond dissociation enthalpies in kJ/mol, machine-learned potential, ±2 kJ/mol)

C=CC(C#CC)OC=CC(=C)C + CCl -> C + C=CC(C#CCCl)OC=CC(=C)C; broken H-C in C=CC(C#CC)OC=CC(=C)C 381.5, C-Cl in CCl 349.7; formed H-C in C 438.0, C-Cl in C=CC(C#CCCl)OC=CC(=C)C 290.9; ΔH 731.2 - 728.9 = 2.3 kJ/mol